Computed geometry and vibrations (isolated molecules, Å, at the energy minimum)

CC(=O)N/C=C/[C@@H](O)B(O)O, C5H10BNO4:

Vibrational wavenumbers, cm⁻¹: 28, 35, 39, 59, 99, 110, 190, 245, 263, 285, 323, 354, 401, 456, 493, 518, 541, 566, 613, 642, 670, 680, 814, 858, 962, 987, 997, 1011, 1039, 1059, 1073, 1123, 1180, 1209, 1243, 1283, 1314, 1320, 1355, 1404, 1436, 1463, 1476, 1496, 1537, 1721, 1771, 3007, 3054, 3128, 3140, 3171, 3212, 3643, 3803, 3836, 3858
Zero-point energy: 434.2 kJ/mol
Entropy at 298.15 K (vibrations below 60 cm^-1 counted as 60): 474.3 J/(mol K)
Rotational constants (GHz): 2.618, 0.386, 0.366

21
CC(=O)N/C=C/[C@@H](O)B(O)O
H -1.2469 1.0107 1.4097
O -0.3867 -3.3794 -2.6065
H -1.0554 -1.4743 -3.9466
H 1.5106 -2.6747 0.3959
H -0.5212 2.8392 3.5361
B -0.1308 -2.0709 -2.3583
N -0.3213 1.2683 1.1168
C 0.3783 0.4105 0.2740
C 0.2143 2.4460 1.5797
H -0.3888 4.2595 2.4968
H -1.0395 -1.1428 0.2099
C 0.6973 -1.6488 -1.0688
O -0.5799 -1.1048 -3.1998
H -1.7286 3.1108 2.2743
O 1.3272 2.8164 1.2683
O 1.0787 -2.8868 -0.4338
C -0.0769 -0.7768 -0.1344
C -0.6743 3.2136 2.5243
H 0.0152 -3.9196 -1.9179
H 1.3350 0.8069 -0.0354
H 1.5939 -1.1030 -1.3843

CC(=O)N/C=C\[C@@H](O)B(O)O, C5H10BNO4:

Vibrational wavenumbers, cm⁻¹: 6, 42, 61, 73, 98, 152, 171, 225, 248, 301, 342, 401, 436, 490, 499, 549, 579, 606, 637, 653, 662, 679, 744, 822, 952, 977, 1007, 1030, 1045, 1058, 1060, 1078, 1143, 1193, 1260, 1283, 1301, 1337, 1394, 1408, 1443, 1458, 1481, 1496, 1544, 1710, 1766, 2975, 3058, 3142, 3150, 3187, 3228, 3603, 3810, 3840, 3855
Zero-point energy: 435.1 kJ/mol
Entropy at 298.15 K (vibrations below 60 cm^-1 counted as 60): 467.2 J/(mol K)
Rotational constants (GHz): 2.071, 0.551, 0.466

21
CC(=O)N/C=C\[C@@H](O)B(O)O
O -1.5422 -2.1614 2.3571
O 1.1514 -1.8827 2.4368
H 2.0796 -1.6527 2.5097
H 1.0349 -1.5223 0.3897
B -0.9556 -1.5238 1.3198
O 0.8895 2.8197 -1.7696
H -2.6132 -1.3952 0.3091
H 0.3917 1.1645 -3.8913
C 0.8387 0.3106 1.4519
H -0.8817 -2.3745 3.0244
O -1.6852 -1.1662 0.2218
N 0.2484 0.8651 -0.8122
H -0.3551 0.0636 -0.9013
H -0.9231 0.3754 -3.0010
H -1.0375 2.0901 -3.4559
H 0.9732 2.2386 0.5747
C 0.5880 -1.1694 1.3289
C -0.3668 1.3020 -3.1235
C 0.3125 1.7544 -1.8563
C 0.7172 1.1968 0.4585
H 1.1353 0.6674 2.4288

CC(=O)n1c(CO)nnc1CC(C)(C)C, C10H17N3O2:

Vibrational wavenumbers, cm⁻¹: 33, 41, 56, 85, 127, 147, 161, 210, 232, 240, 265, 283, 286, 307, 315, 324, 364, 366, 381, 409, 424, 438, 477, 545, 585, 634, 674, 710, 749, 777, 830, 903, 931, 954, 956, 964, 969, 982, 1044, 1054, 1061, 1066, 1078, 1083, 1134, 1174, 1207, 1243, 1278, 1306, 1320, 1344, 1370, 1385, 1401, 1402, 1406, 1412, 1432, 1439, 1479, 1482, 1487, 1490, 1495, 1497, 1512, 1514, 1520, 1525, 1563, 1571, 1801, 3022, 3025, 3032, 3060, 3070, 3078, 3094, 3102, 3104, 3107, 3112, 3118, 3138, 3144, 3145, 3174, 3833
Zero-point energy: 712.2 kJ/mol
Entropy at 298.15 K (vibrations below 60 cm^-1 counted as 60): 522.3 J/(mol K)
Rotational constants (GHz): 1.082, 0.420, 0.345

32
CC(=O)n1c(CO)nnc1CC(C)(C)C
C -0.0774 -0.0457 1.1526
H -1.8780 1.4711 -2.0018
H -3.6070 1.3764 -0.4895
H -4.1761 0.9532 1.1243
H 3.6487 -1.7665 0.8306
H 1.4718 -1.7409 -2.1930
H -2.0581 2.9777 -1.0866
C -1.3409 2.3018 -1.5483
N -2.1338 -0.2465 1.8367
C 1.3771 -0.3217 0.9865
C 3.2372 -1.4908 -0.1413
C 1.1325 -2.7423 0.3226
H -0.7743 2.8360 -2.3030
C 1.1832 -0.9930 -1.4536
H 1.5827 -0.0294 -1.7704
C -2.1350 0.6649 0.9091
H 3.5400 -2.2497 -0.8636
H 1.5204 -3.0604 1.2910
C -0.3679 1.8128 -0.5195
O 0.7804 2.1656 -0.4810
O -3.2569 2.8116 0.8775
H -3.1729 2.8947 1.8303
H 1.7210 -0.6871 1.9546
H 3.6790 -0.5397 -0.4413
C -3.3693 1.4297 0.5689
H 0.0925 -0.9373 -1.4569
H 1.3994 -3.4973 -0.4182
C 1.7150 -1.3902 -0.0783
H 1.9065 0.5990 0.7587
N -0.8376 -0.7089 1.9777
H 0.0467 -2.7036 0.4001
N -0.8491 0.8565 0.4251